Bonds broken and formed, calculated (gas phase, 298.15 K, bond dissociation enthalpies in kJ/mol, machine-learned potential, ±2 kJ/mol):

C=CC=Nc1cccs1 + methane, C -> C=CC=NC + thiophene, c1ccsc1: ΔH 28.0 kJ/mol
  broken: N-C in C=CC=Nc1cccs1 400.7, C-H in methane, C 438.0
  formed: N-C in C=CC=NC 317.5, C-H in thiophene, c1ccsc1 493.2

C=CC(=O)OCC#CC + chlorine, ClCl -> C=CC(=O)OCCl + CC#CCl: ΔH -54.7 kJ/mol
  broken: C-C in C=CC(=O)OCC#CC 504.9, Cl-Cl in chlorine, ClCl 242.0
  formed: C-Cl in C=CC(=O)OCCl 342.8, C-Cl in CC#CCl 458.8